Reaction energies (computed, isolated molecules, 298.15 K, from a machine-learned potential, ±0.03 eV)

reaction                                                                                                        type                                             ΔH (eV)  ΔG (eV)
[N-]=[N+]=Cc1ccc(F)o1 + O[N+](=O)[O-] (nitric acid) ⇌ [N-]=[N+]=Cc1cc([N+](=O)[O-])c(F)o1 + O (water)           nitration of the aromatic ring with nitric acid  -1.048   -0.987
[N-]=[N+]=Cc1ccc(S)o1 + O[N+](=O)[O-] (nitric acid) ⇌ [N-]=[N+]=Cc1cc([N+](=O)[O-])c(S)o1 + O (water)           nitration of the aromatic ring with nitric acid  -1.214   -1.132
[N-]=[N+]=Nc1ccco1 (2-azidofuran) + O[N+](=O)[O-] (nitric acid) ⇌ [N-]=[N+]=Nc1ccc([N+](=O)[O-])o1 + O (water)  nitration of the aromatic ring with nitric acid  -1.089   -1.030
[SiH3]c1ccco1 (2-silylfuran) + ClCl (chlorine) ⇌ [SiH3]c1cc(Cl)co1 + Cl (hydrogen chloride)                     chlorination of the aromatic ring                -1.117   -1.102
Brc1ccc(Br)s1 + O[N+](=O)[O-] (nitric acid) ⇌ O=[N+]([O-])c1cc(Br)sc1Br + O (water)                             nitration of the aromatic ring with nitric acid  -1.035   -0.991
C#Cc1ccc(Br)s1 + [H][H] (hydrogen) ⇌ C=Cc1ccc(Br)s1                                                             hydrogenation of the C#C bond to C=C             -1.848   -1.467
C#Cc1ccc(C=C)s1 + ClCl (chlorine) ⇌ C#Cc1cc(Cl)c(C=C)s1 + Cl (hydrogen chloride)                                chlorination of the aromatic ring                -1.205   -1.188
C#Cc1ccc(CC)s1 + O[N+](=O)[O-] (nitric acid) ⇌ C#Cc1cc([N+](=O)[O-])c(CC)s1 + O (water)                         nitration of the aromatic ring with nitric acid  -1.249   -1.169
C#Cc1ccc(CN)s1 + C (methane) ⇌ C#C (acetylene) + Cc1ccc(CN)s1                                                   exchange of groups with methane                  0.334    0.316
C#Cc1ccc(N)s1 + O[N+](=O)[O-] (nitric acid) ⇌ C#Cc1cc([N+](=O)[O-])c(N)s1 + O (water)                           nitration of the aromatic ring with nitric acid  -1.477   -1.399
C#Cc1ccc(OC)s1 + C (methane) ⇌ C#C (acetylene) + COc1ccc(C)s1                                                   exchange of groups with methane                  0.353    0.338
C=Cc1ccc(C=C)s1 + Br (hydrogen bromide) ⇌ C=Cc1ccc(CCBr)s1                                                      addition of hydrogen bromide to the C=C bond     -0.585   -0.158